Conformers (computed, gas phase, atoms numbered as in the SMILES, hydrogens last, ±0.4 kJ/mol)

**Cc1ccc(COS(=O)(=O)c2ccccc2)cc1**

| conformer | shape | energy above the lowest (kJ/mol) |
| --- | --- | --- |
| 1 | C4-C5-C6-O7 121°; C5-C6-O7-S8 -70°; C6-O7-S8-O9 -158°; O7-S8-C11-C12 70° | 0.00 |
| 2 | C4-C5-C6-O7 -64°; C5-C6-O7-S8 -93°; C6-O7-S8-O9 -174°; O7-S8-C11-C12 54° | 3.79 |
| 3 | C4-C5-C6-O7 -97°; C5-C6-O7-S8 -162°; C6-O7-S8-O9 -172°; O7-S8-C11-C12 71° | 7.92 |
| 4 | C4-C5-C6-O7 88°; C5-C6-O7-S8 -156°; C6-O7-S8-O9 -172°; O7-S8-C11-C12 71° | 8.09 |
| 5 | C4-C5-C6-O7 68°; C5-C6-O7-S8 -131°; C6-O7-S8-O9 42°; O7-S8-C11-C12 105° | 9.84 |

**N#CCCOS(=O)(=O)c1ccccc1**

| conformer | shape | energy above the lowest (kJ/mol) |
| --- | --- | --- |
| 1 | C2-C3-C4-O5 64°; C3-C4-O5-S6 -161°; C4-O5-S6-O7 -174°; O5-S6-C9-C10 59° | 0.00 |
| 2 | C2-C3-C4-O5 177°; C3-C4-O5-S6 90°; C4-O5-S6-O7 -41°; O5-S6-C9-C10 -109° | 0.68 |
| 3 | C2-C3-C4-O5 -179°; C3-C4-O5-S6 -178°; C4-O5-S6-O7 172°; O5-S6-C9-C10 102° | 2.46 |
| 4 | C2-C3-C4-O5 -49°; C3-C4-O5-S6 -85°; C4-O5-S6-O7 49°; O5-S6-C9-C10 117° | 5.22 |
| 5 | C2-C3-C4-O5 180°; C3-C4-O5-S6 179°; C4-O5-S6-O7 64°; O5-S6-C9-C10 90° | 7.57 |